Deprotonation enthalpies of O=C(C[N+](=O)[O-])Nc1cccc(Cl)c1 (computed, isolated molecules, 298.15 K, from a machine-learned potential, ±0.6 kcal/mol)

ion formed: atom, deprotonation enthalpy (kcal/mol)
- O=C([CH-][N+](=O)[O-])Nc1cccc(Cl)c1: C, 321.6
- O=C(C[N+](=O)[O-])[N-]c1cccc(Cl)c1: N, 330.1